# Conformers, calculated (gas phase, atoms numbered as in the SMILES, hydrogens last, from a machine-learned potential, ±0.004 eV)

## [N-]=[N+]=NC(=O)CCCCC=O

| conformer | shape | energy above the lowest (eV) |
| --- | --- | --- |
| 1 | N2-N3-C4-O5 -1°; N3-C4-C6-C7 169°; C4-C6-C7-C8 -70°; C6-C7-C8-C9 -179°; C7-C8-C9-C10 71° | 0.000 |
| 2 | N2-N3-C4-O5 0°; N3-C4-C6-C7 174°; C4-C6-C7-C8 176°; C6-C7-C8-C9 176°; C7-C8-C9-C10 -73° | 0.023 |
| 3 | N2-N3-C4-O5 0°; N3-C4-C6-C7 -180°; C4-C6-C7-C8 -180°; C6-C7-C8-C9 180°; C7-C8-C9-C10 -180° | 0.024 |
| 4 | N2-N3-C4-O5 1°; N3-C4-C6-C7 72°; C4-C6-C7-C8 53°; C6-C7-C8-C9 55°; C7-C8-C9-C10 65° | 0.033 |
| 5 | N2-N3-C4-O5 -1°; N3-C4-C6-C7 173°; C4-C6-C7-C8 -70°; C6-C7-C8-C9 177°; C7-C8-C9-C10 -66° | 0.043 |

## BrCCCC1CCC1

| conformer | shape | energy above the lowest (eV) |
| --- | --- | --- |
| 1 | Br1-C2-C3-C4 67°; C2-C3-C4-C5 -179°; C3-C4-C5-C6 173° | 0.000 |
| 2 | Br1-C2-C3-C4 60°; C2-C3-C4-C5 57°; C3-C4-C5-C6 63° | 0.002 |
| 3 | Br1-C2-C3-C4 -64°; C2-C3-C4-C5 -64°; C3-C4-C5-C6 -178° | 0.016 |
| 4 | Br1-C2-C3-C4 -178°; C2-C3-C4-C5 -65°; C3-C4-C5-C6 -63° | 0.024 |
| 5 | Br1-C2-C3-C4 -67°; C2-C3-C4-C5 -180°; C3-C4-C5-C6 -77° | 0.032 |

## BrCCCOc1ccccc1

| conformer | shape | energy above the lowest (eV) |
| --- | --- | --- |
| 1 | Br1-C2-C3-C4 66°; C2-C3-C4-O5 61°; C3-C4-O5-C6 179°; C4-O5-C6-C7 2° | 0.000 |
| 2 | Br1-C2-C3-C4 177°; C2-C3-C4-O5 61°; C3-C4-O5-C6 180°; C4-O5-C6-C7 -1° | 0.033 |
| 3 | Br1-C2-C3-C4 -65°; C2-C3-C4-O5 -175°; C3-C4-O5-C6 -179°; C4-O5-C6-C7 179° | 0.049 |
| 4 | Br1-C2-C3-C4 67°; C2-C3-C4-O5 59°; C3-C4-O5-C6 79°; C4-O5-C6-C7 2° | 0.053 |
| 5 | Br1-C2-C3-C4 179°; C2-C3-C4-O5 180°; C3-C4-O5-C6 180°; C4-O5-C6-C7 0° | 0.082 |

## C#CCCCC

| conformer | shape | energy above the lowest (eV) |
| --- | --- | --- |
| 1 | C2-C3-C4-C5 -64°; C3-C4-C5-C6 179° | 0.000 |
| 2 | C2-C3-C4-C5 -180°; C3-C4-C5-C6 179° | 0.004 |
| 3 | C2-C3-C4-C5 59°; C3-C4-C5-C6 62° | 0.013 |
| 4 | C2-C3-C4-C5 -176°; C3-C4-C5-C6 -65° | 0.029 |
| 5 | C2-C3-C4-C5 -81°; C3-C4-C5-C6 64° | 0.081 |

## C#CCCCCCC=C

| conformer | shape | energy above the lowest (eV) |
| --- | --- | --- |
| 1 | C2-C3-C4-C5 64°; C3-C4-C5-C6 180°; C4-C5-C6-C7 -179°; C5-C6-C7-C8 -179°; C6-C7-C8-C9 -118° | 0.000 |
| 2 | C2-C3-C4-C5 -180°; C3-C4-C5-C6 180°; C4-C5-C6-C7 179°; C5-C6-C7-C8 179°; C6-C7-C8-C9 118° | 0.006 |
| 3 | C2-C3-C4-C5 -180°; C3-C4-C5-C6 -176°; C4-C5-C6-C7 -62°; C5-C6-C7-C8 -60°; C6-C7-C8-C9 121° | 0.011 |
| 4 | C2-C3-C4-C5 -56°; C3-C4-C5-C6 -61°; C4-C5-C6-C7 -176°; C5-C6-C7-C8 -64°; C6-C7-C8-C9 122° | 0.014 |
| 5 | C2-C3-C4-C5 -180°; C3-C4-C5-C6 180°; C4-C5-C6-C7 -180°; C5-C6-C7-C8 180°; C6-C7-C8-C9 0° | 0.016 |

## C#CCCCCCN

| conformer | shape | energy above the lowest (eV) |
| --- | --- | --- |
| 1 | C2-C3-C4-C5 -64°; C3-C4-C5-C6 -180°; C4-C5-C6-C7 179°; C5-C6-C7-N8 -178°; C6-C7-N8-H20 -64° | 0.000 |
| 2 | C2-C3-C4-C5 -64°; C3-C4-C5-C6 180°; C4-C5-C6-C7 178°; C5-C6-C7-N8 -179°; C6-C7-N8-H20 58° | 0.000 |
| 3 | C2-C3-C4-C5 64°; C3-C4-C5-C6 -180°; C4-C5-C6-C7 178°; C5-C6-C7-N8 64°; C6-C7-N8-H20 -71° | 0.001 |
| 4 | C2-C3-C4-C5 -63°; C3-C4-C5-C6 179°; C4-C5-C6-C7 178°; C5-C6-C7-N8 63°; C6-C7-N8-H20 58° | 0.005 |
| 5 | C2-C3-C4-C5 -63°; C3-C4-C5-C6 -180°; C4-C5-C6-C7 -179°; C5-C6-C7-N8 -63°; C6-C7-N8-H20 62° | 0.010 |